**Isomers (calculated, isolated molecules, 298.15 K)**

C6H8ClFO (±0.008 eV)

{"isomer": "O=C1CC[C@H](Cl)C[C@H]1F", "relative_enthalpy_ev": 0.000}
{"isomer": "O=C1CC[C@H](Cl)C[C@@H]1F", "relative_enthalpy_ev": 0.041}

C18H24N2O3 (±0.014 eV)

{"isomer": "c1ccc(/N=N/[C@H]2C[C@H]3CCOC[C@@H]3[C@@H]3COCC[C@@H]3O2)cc1", "relative_enthalpy_ev": 0.000}
{"isomer": "c1ccc(/N=N/[C@H]2C[C@H]3CCOC[C@@H]3[C@H]3COCC[C@H]3O2)cc1", "relative_enthalpy_ev": 0.056}
{"isomer": "c1ccc(/N=N/[C@H]2C[C@H]3CCOC[C@H]3[C@H]3COCC[C@@H]3O2)cc1", "relative_enthalpy_ev": 0.066}

C8H11NO3 (±0.02 eV)

{"isomer": "CC(C)(C)c1cc(C(=O)O)on1", "relative_enthalpy_ev": 0.000}
{"isomer": "CO[C@H]1[C@H]2O[C@H](C#N)C[C@@]12OC", "relative_enthalpy_ev": 2.259}

C5H3F6N (±0.02 eV)

{"isomer": "N#C[C@H](CC(F)(F)F)C(F)(F)F", "relative_enthalpy_ev": 0.000}
{"isomer": "FC(F)(F)/C=C/C=N/C(F)(F)F", "relative_enthalpy_ev": 0.714}

C8H12O3S (±0.02 eV)

{"isomer": "C[S@](=O)[C@@H]1CCC=C[C@H]1C(=O)O", "relative_enthalpy_ev": 0.000}
{"isomer": "CS(=O)(=O)[C@H]1CCC=C[C@@H]1C=O", "relative_enthalpy_ev": 0.459}
{"isomer": "CS(=O)(=O)[C@@H]1C=C[C@H](CO)C=C1", "relative_enthalpy_ev": 0.784}

C8H12O5 (±0.02 eV)

{"isomer": "COC[C@H]1C(=O)OC[C@@H]1OC(C)=O", "relative_enthalpy_ev": 0.000}
{"isomer": "COC(=O)CC(=O)C(=O)CCCO", "relative_enthalpy_ev": 0.316}
{"isomer": "COCCOC(=O)/C=C\\CC(=O)O", "relative_enthalpy_ev": 0.384}
{"isomer": "C=C[C@H](CO)OC(=O)CC(=O)OC", "relative_enthalpy_ev": 0.426}
{"isomer": "CC(=O)CCOC(=O)OC[C@H]1CO1", "relative_enthalpy_ev": 1.165}

C6H10O2 (±0.016 eV)

{"isomer": "C=C/C=C(\\O)CCO", "relative_enthalpy_ev": 0.000}
{"isomer": "COC/C=C/CC=O", "relative_enthalpy_ev": 0.502}
{"isomer": "C#CCC[C@H](O)OC", "relative_enthalpy_ev": 1.009}
{"isomer": "CC#CCOCOC", "relative_enthalpy_ev": 1.532}
{"isomer": "C#CC(C)(OC)OC", "relative_enthalpy_ev": 1.594}

C16H14O (±0.03 eV)

{"isomer": "C=Cc1cccc(C(=O)Cc2ccccc2)c1", "relative_enthalpy_ev": 0.000}
{"isomer": "O=C[C@H](/C=C/c1ccccc1)c1ccccc1", "relative_enthalpy_ev": 0.325}
{"isomer": "C(=C/Oc1ccccc1)/C=C/c1ccccc1", "relative_enthalpy_ev": 0.773}
{"isomer": "C1=C(Oc2ccccc2)C[C@H]1c1ccccc1", "relative_enthalpy_ev": 1.264}
{"isomer": "C(=C/C=C/c1ccco1)/C=C/c1ccccc1", "relative_enthalpy_ev": 1.301}
{"isomer": "COc1ccc(C=C=Cc2ccccc2)cc1", "relative_enthalpy_ev": 1.368}
{"isomer": "COc1ccc(C#CCc2ccccc2)cc1", "relative_enthalpy_ev": 1.529}
{"isomer": "C#CC[C@H](Oc1ccccc1)c1ccccc1", "relative_enthalpy_ev": 1.593}
{"isomer": "C(=CCc1ccccc1)=COc1ccccc1", "relative_enthalpy_ev": 1.671}
{"isomer": "C(#CCc1ccccc1)COc1ccccc1", "relative_enthalpy_ev": 1.683}
{"isomer": "C#C[C@H](c1ccccc1)c1ccc(OC)cc1", "relative_enthalpy_ev": 1.780}
{"isomer": "Cc1ccc(CC#COc2ccccc2)cc1", "relative_enthalpy_ev": 1.967}